## Enthalpies of homolysis (calculated, gas phase, 298.15 K, some bonds left out, machine-learned potential, ±0.5 kcal/mol)

### C#Cn1ncnc1SCC1(C(=O)OC)CCCC1

| bond | radicals formed | enthalpy of homolysis (kcal/mol) |
| --- | --- | --- |
| C-S | C#Cn1ncnc1[S] + [CH2]C1(C(=O)OC)CCCC1 | 73.5 |
| C-C | C#Cn1ncnc1S[CH2] + COC(=O)[C]1CCCC1 | 74.8 |
| C-C | C#Cn1ncnc1SC[C]1CCCC1 + CO[C]=O | 88.0 |
| C-O | C#Cn1ncnc1SCC1(C([O])=O)CCCC1 + [CH3] | 88.2 |
| C-H | C#Cn1ncnc1SCC1(C(=O)OC)C[CH]CC1 + [H] | 96.8 |
| C-H | C#Cn1ncnc1S[CH]C1(C(=O)OC)CCCC1 + [H] | 96.9 |
| C-S | C#Cn1[c]ncn1 + COC(=O)C1(C[S])CCCC1 | 97.2 |
| C-H | C#Cn1ncnc1SCC1(C(=O)OC)[CH]CCC1 + [H] | 97.3 |
| C-O | C#Cn1ncnc1SCC1([C]=O)CCCC1 + C[O] | 100.5 |
| C-N | [C]#C + COC(=O)C1(CSC2=NC=N[N]2)CCCC1 | 109.3 |
| C-H | C#Cn1n[c]nc1SCC1(C(=O)OC)CCCC1 + [H] | 118.2 |
| C-H | [C]#Cn1ncnc1SCC1(C(=O)OC)CCCC1 + [H] | 126.8 |

### C#Cn1ncnn1

| bond | radicals formed | enthalpy of homolysis (kcal/mol) |
| --- | --- | --- |
| C-H | C#Cn1n[c]nn1 + [H] | 121.8 |
| C-N | [C]#C + C1=N[N]N=N1 | 122.0 |
| C-H | [C]#Cn1ncnn1 + [H] | 131.8 |

### C#Cn1nnc(O)c1N

| bond | radicals formed | enthalpy of homolysis (kcal/mol) |
| --- | --- | --- |
| O-H | C#Cn1nnc([O])c1N + [H] | 75.7 |
| N-H | C#Cn1nnc(O)c1[NH] + [H] | 81.5 |
| C-N | [C]#C + NC1=C(O)N=N[N]1 | 94.9 |
| C-N | C#Cn1[c]c(O)nn1 + [NH2] | 113.2 |
| C-O | C#Cn1nn[c]c1N + [OH] | 116.9 |
| C-H | [C]#Cn1nnc(O)c1N + [H] | 126.0 |

### C#Cn1nnc2c1SC2

| bond | radicals formed | enthalpy of homolysis (kcal/mol) |
| --- | --- | --- |
| C-H | C#Cn1nnc2c1S[CH]2 + [H] | 96.4 |
| C-N | [C]#C + C1SC2=C1N=N[N]2 | 104.5 |
| C-H | [C]#Cn1nnc2c1SC2 + [H] | 128.7 |